# Enthalpies of homolysis, computed (gas phase, 298.15 K, ±0.4 kcal/mol)

## C=CCC(F)=NO

bond: radicals formed, enthalpy of homolysis (kcal/mol)
N-O: C=CCC(=[N])F + [OH], 64.5
C-H: C=C[CH]C(F)=NO + [H], 78.9
C-C: [CH]=C + [CH2]C(F)=NO, 88.2
O-H: C=CCC(F)=N[O] + [H], 89.0
C-C: [CH2]C=C + ON=[C]F, 90.0
C-H: C=[C]CC(F)=NO + [H], 109.2
C-H: [CH]=CCC(F)=NO + [H], 111.6
C-F: C=CC[C]=NO + [F], 120.8

## O=C1CC(O)CN1

C-H: O=C1CC(O)[CH]N1 + [H], 93.0
C-O: O=C1C[CH]CN1 + [OH], 93.7
C-H: O=C1C[C](O)CN1 + [H], 95.0
C-H: O=C1[CH]C(O)CN1 + [H], 97.2
O-H: [O]C1CNC(=O)C1 + [H], 106.3
N-H: O=C1CC(O)C[N]1 + [H], 108.4

## OCc1cnoc1

C-O: [OH] + [CH2]c1cnoc1, 82.9
C-H: O[CH]c1cnoc1 + [H], 86.6
O-H: [O]Cc1cnoc1 + [H], 106.4
C-C: [CH2]O + [c]1cnoc1, 107.2
C-H: OCc1[c]noc1 + [H], 117.3
C-H: OCc1[c]onc1 + [H], 118.7

## CCC1CCCC1Cl

C-Cl: CCC1[CH]CCC1 + [Cl], 83.9
C-C: [CH2]C + ClC1[CH]CCC1, 84.8
C-C: [CH3] + [CH2]C1CCCC1Cl, 90.0
C-H: CC[C]1CCCC1Cl + [H], 93.0
C-H: CCC1CCC[C]1Cl + [H], 95.6
C-H: CCC1CC[CH]C1Cl + [H], 95.8
C-H: CCC1C[CH]CC1Cl + [H], 96.9
C-H: CCC1[CH]CCC1Cl + [H], 97.3
C-H: C[CH]C1CCCC1Cl + [H], 99.3
C-H: [CH2]CC1CCCC1Cl + [H], 101.6